## Geometry and vibrations (calculated, gas phase, Å, at the energy minimum)

### C[S@](=O)[C@H](Br)COc1ccccc1, C9H11BrO2S

24
C9H11BrO2S
H 0.2577 1.9367 4.3820
Br -1.7440 2.5786 1.2317
H -1.6564 -2.7753 -3.3863
O 0.8536 -0.3740 3.0195
C 0.4670 0.9764 0.3654
H -2.0845 -1.4766 -1.3141
H 0.5402 -2.6011 -4.5250
C -0.1199 1.6000 1.6067
C 1.3297 -1.2192 -3.0871
H 0.5924 2.2937 2.0500
C 1.0945 -0.4886 -1.9221
H 2.2931 -1.1384 -3.5701
H -1.5154 2.0440 4.0798
H 1.3787 0.4492 0.6617
O -0.4835 0.0803 -0.1577
C -1.1344 -1.4173 -1.8248
H -0.8500 0.7373 5.0970
C 0.3499 -2.0405 -3.6217
H 1.8762 0.1380 -1.5216
H 0.7119 1.7573 -0.3593
C -0.1428 -0.5911 -1.2968
C -0.6683 1.3819 4.2407
S -0.4609 0.2850 2.8331
C -0.8848 -2.1364 -2.9811

Frequencies (harmonic, cm-1): 24, 36, 63, 84, 104, 137, 190, 205, 242, 255, 280, 331, 357, 418, 429, 496, 513, 622, 624, 674, 699, 701, 717, 764, 830, 857, 899, 951, 968, 977, 998, 998, 1017, 1047, 1053, 1102, 1108, 1126, 1161, 1171, 1195, 1271, 1282, 1285, 1332, 1333, 1360, 1414, 1457, 1472, 1492, 1501, 1536, 1640, 1654, 3018, 3046, 3072, 3104, 3153, 3166, 3186, 3193, 3206, 3213, 3220
Zero-point energy: 5.023 eV
Entropy at 298.15 K (vibrations below 60 cm^-1 counted as 60): 492.6 J/(mol K)
Rotational constants (GHz): 0.934, 0.274, 0.236

### C[S@](=O)[C@@H](Br)COc1ccccc1, C9H11BrO2S

24
C9H11BrO2S
H 2.4824 -0.6917 4.0082
H 0.6436 -1.0302 -2.1677
H 1.2346 1.4166 4.4132
H -0.6575 0.4187 -3.6381
C 0.3559 0.8663 1.1738
H -0.2491 1.3210 0.4015
Br -1.6160 -2.7003 -1.4692
C -1.1878 -0.8631 -1.0497
O -1.9184 1.6072 -1.5207
C 0.4295 1.4798 2.4260
C 1.0612 -0.3152 0.9625
H -1.4585 -0.7220 -0.0052
C 1.8866 -0.2521 3.2207
H -1.6911 -1.0397 -3.8708
O 1.0826 -1.0108 -0.2191
H -2.3137 0.5851 -4.2633
C 1.8239 -0.8764 1.9862
C -1.6664 0.0142 -3.6029
H 0.3808 0.5478 -1.3936
S -2.3261 0.2453 -1.9459
H -0.1202 2.3960 2.5885
C 0.2782 -0.5337 -1.2729
H 2.3582 -1.7946 1.7891
C 1.1873 0.9320 3.4492

Frequencies (harmonic, cm-1): 30, 47, 70, 84, 129, 157, 195, 216, 228, 271, 314, 334, 392, 419, 423, 506, 521, 572, 622, 648, 682, 708, 767, 792, 798, 848, 917, 946, 962, 986, 1001, 1008, 1014, 1046, 1074, 1099, 1105, 1115, 1171, 1187, 1204, 1242, 1284, 1312, 1331, 1345, 1366, 1413, 1459, 1475, 1491, 1513, 1535, 1637, 1651, 3043, 3052, 3111, 3132, 3160, 3163, 3184, 3190, 3198, 3206, 3213
Zero-point energy: 5.041 eV
Entropy at 298.15 K (vibrations below 60 cm^-1 counted as 60): 486.7 J/(mol K)
Rotational constants (GHz): 0.842, 0.313, 0.253

### C[S@](=O)[C@H](Br)Cc1ccncc1, C8H10BrNOS

22
C8H10BrNOS
C -0.6537 -0.7452 -0.9824
C -0.6670 1.7411 -1.4294
H -0.2793 1.5694 -2.4240
C -0.9172 0.6767 -0.5686
H -1.3796 -1.4075 -0.5077
N -1.4058 3.3346 0.2113
C -1.4257 0.9776 0.6928
H 1.9884 -3.3342 0.8888
H -0.7583 -0.8486 -2.0625
O -0.2292 -1.9611 1.7560
Br 2.1743 -0.2981 -1.4157
C 0.7189 -1.2856 -0.5989
H -2.0416 2.5610 2.0052
H -1.6452 0.1890 1.4002
H 2.5713 -2.4795 2.3408
H 3.1685 -1.9815 0.7343
H -0.7375 3.8755 -1.6552
C -1.6471 2.3076 1.0297
S 0.9432 -1.2294 1.2150
H 0.8253 -2.3203 -0.9201
C -0.9242 3.0363 -0.9976
C 2.3213 -2.3779 1.2880

Frequencies (harmonic, cm-1): 34, 64, 80, 84, 148, 188, 202, 211, 256, 301, 356, 365, 388, 442, 498, 595, 657, 678, 698, 710, 761, 813, 866, 899, 932, 955, 984, 986, 1007, 1009, 1026, 1095, 1100, 1109, 1147, 1213, 1235, 1243, 1249, 1283, 1332, 1372, 1375, 1448, 1457, 1471, 1476, 1532, 1610, 1649, 3048, 3054, 3099, 3106, 3155, 3167, 3172, 3174, 3193, 3195
Zero-point energy: 4.585 eV
Entropy at 298.15 K (vibrations below 60 cm^-1 counted as 60): 467.2 J/(mol K)
Rotational constants (GHz): 0.859, 0.478, 0.348

### C[S@](=O)C[C@H](Br)B(O)O, C3H8BBrO3S

17
C3H8BBrO3S
C 0.8659 -0.5437 -0.3741
O -2.1752 -1.2728 -0.1427
H -0.8504 -2.2343 2.5350
C 0.9646 2.0930 -1.0346
H 1.9141 -0.3210 -0.1751
H 0.4833 2.2705 -0.0759
C -0.0152 -0.3762 0.8665
H 0.8062 -1.5554 -0.7750
H -0.3474 0.6565 0.9587
Br 1.1013 -0.6376 2.4609
O -1.5259 -2.2549 1.8534
B -1.2989 -1.3471 0.8742
S 0.3954 0.5493 -1.7451
H -1.9502 -0.5863 -0.7957
H 2.0475 2.0587 -0.9321
H 0.6808 2.8704 -1.7391
O -1.0959 0.6308 -1.7594

Frequencies (harmonic, cm-1): 38, 72, 94, 165, 184, 210, 218, 241, 296, 329, 352, 428, 497, 594, 626, 674, 698, 750, 763, 840, 895, 956, 986, 1043, 1062, 1079, 1129, 1166, 1194, 1237, 1324, 1342, 1374, 1452, 1466, 1475, 1490, 3050, 3062, 3097, 3119, 3158, 3162, 3561, 3836
Zero-point energy: 3.396 eV
Entropy at 298.15 K (vibrations below 60 cm^-1 counted as 60): 436.3 J/(mol K)
Rotational constants (GHz): 1.296, 0.638, 0.456

### C[S@](=O)C[C@@H](Br)B(O)O, C3H8BBrO3S

17
C3H8BBrO3S
C 0.6071 -0.0609 1.3166
B 0.1338 1.4534 1.5525
H -0.0881 -0.6652 -2.8197
S -1.0511 -1.0392 -0.6800
O -1.8490 0.2152 -0.8404
H 0.9886 0.1776 -0.8210
H -1.2171 1.4958 0.1087
H 0.1064 -2.3713 -2.2846
C -0.5638 -1.5157 -2.3361
H 0.0120 -0.7310 1.9397
H 0.2813 2.9972 2.6827
O -0.7826 2.0624 0.7752
H -1.4757 -1.7858 -2.8617
Br 2.4297 -0.3080 1.9934
H 1.1947 -1.4799 -0.2081
O 0.6709 2.1232 2.6056
C 0.6028 -0.5676 -0.1229

Frequencies (harmonic, cm-1): 15, 60, 117, 150, 172, 206, 207, 252, 282, 362, 372, 381, 465, 573, 632, 683, 708, 746, 778, 841, 916, 959, 972, 1035, 1071, 1080, 1140, 1164, 1194, 1258, 1316, 1341, 1398, 1446, 1456, 1462, 1474, 3042, 3048, 3065, 3110, 3156, 3163, 3488, 3852
Zero-point energy: 3.385 eV
Entropy at 298.15 K (vibrations below 60 cm^-1 counted as 60): 438.5 J/(mol K)
Rotational constants (GHz): 1.407, 0.566, 0.420

### C[S@](=O)C[C@H](Br)C=O, C4H7BrO2S

15
C4H7BrO2S
O -0.7678 0.0999 2.0898
H -1.8358 -2.2977 -1.7281
C 0.6015 2.1481 1.1267
H 1.4707 1.7083 1.6120
C 0.4986 -0.1616 -0.2012
O -1.4999 -0.3546 -2.1491
C -0.1936 -1.4697 -0.4884
S -0.6075 0.8573 0.8237
H 0.8683 2.6207 0.1829
H 1.3993 -0.3268 0.3884
Br 1.0697 -2.7794 -1.2024
H 0.7244 0.3754 -1.1215
C -1.2751 -1.3697 -1.5408
H 0.1297 2.8724 1.7854
H -0.5824 -1.9225 0.4226

Frequencies (harmonic, cm-1): 36, 71, 97, 122, 190, 212, 255, 286, 312, 354, 385, 592, 690, 703, 733, 864, 914, 949, 984, 1002, 1106, 1120, 1163, 1205, 1262, 1334, 1374, 1408, 1439, 1455, 1475, 1776, 2986, 3043, 3065, 3104, 3141, 3151, 3160
Zero-point energy: 2.946 eV
Entropy at 298.15 K (vibrations below 60 cm^-1 counted as 60): 421.9 J/(mol K)
Rotational constants (GHz): 2.038, 0.585, 0.519